A molecule relaxed and distorted: calculated positions (bohr); atoms in the order of the SMILES, hydrogens last

## F/C=C\C=C/c1cccs1

Relaxed:
atom x y z
F1 3.108 6.575 -3.982
C2 3.613 5.369 -1.810
C3 2.297 3.349 -1.076
C4 0.240 2.280 -2.528
C5 -1.192 0.255 -1.938
C6 -1.148 -1.421 0.227
C7 -2.770 -3.434 0.524
C8 -2.375 -4.809 2.787
C9 -0.450 -3.831 4.200
S10 0.876 -1.245 2.783
H11 5.158 6.215 -0.783
H12 2.871 2.535 0.703
H13 -0.181 3.225 -4.290
H14 -2.648 -0.254 -3.287
H15 -4.195 -3.889 -0.863
H16 -3.463 -6.442 3.343
H17 0.255 -4.482 5.993

0.1276 hartree higher:
atom x y z
F1 2.984 6.808 -3.929
C2 3.570 5.348 -1.789
C3 2.223 3.363 -1.112
C4 0.321 2.488 -2.599
C5 -1.213 0.244 -1.853
C6 -1.265 -1.508 0.160
C7 -2.583 -3.215 0.545
C8 -2.215 -4.852 2.888
C9 -0.452 -3.633 4.130
S10 1.044 -1.142 2.619
H11 5.223 6.084 -0.815
H12 2.811 2.535 0.731
H13 -0.251 3.368 -4.262
H14 -2.657 -0.331 -3.329
H15 -4.107 -4.190 -0.687
H16 -3.496 -6.449 3.321
H17 0.364 -4.823 5.886